**Reaction enthalpies from bond strengths, computed (isolated molecules, 298.15 K, bond dissociation enthalpies in kcal/mol, ±0.5 kcal/mol)**

NC(=O)C1(Cl)CCNC1 + S → NC(=O)C1(Cl)CCN(S)C1 + [H][H]: ΔH 21.3 kcal/mol
  broken: N-H in NC(=O)C1(Cl)CCNC1 92.6, S-H in S 90.9
  formed: N-S in NC(=O)C1(Cl)CCN(S)C1 58.1, H-H in [H][H] 104.1